Proton affinities (computed, isolated molecules, 298.15 K, ±0.6 kcal/mol)

C=CCCC(=O)OC(=O)CCCO:

ion formed,atom,proton affinity (kcal/mol)
C=CCCC(=O)OC(=[OH+])CCCO,O,209.1
C=CCCC(=[OH+])OC(=O)CCCO,O,207.6

CSC1CSCS1:

ion formed,atom,proton affinity (kcal/mol)
C[SH+]C1CSCS1,S,202.9
CSC1C[SH+]CS1,S,199.6
CSC1CSC[SH+]1,S,197.9

CCCNC(=O)Cc1ccccc1:

ion formed,atom,proton affinity (kcal/mol)
CCCNC(=[OH+])Cc1ccccc1,O,220.2